**Isomers (calculated, isolated molecules, 298.15 K)**

C8H14OS (±0.2 kcal/mol):

| isomer | relative enthalpy (kcal/mol) |
| --- | --- |
| C1COS[C@H]2CCC[C@H]2C1 | 0.0 |
| C1COS[C@H]2CCC[C@@H]2C1 | 2.8 |

C10H9F2NO2 (±0.2 kcal/mol):

| isomer | relative enthalpy (kcal/mol) |
| --- | --- |
| O=C(/C=C/[C@H](O)c1ccncc1)C(F)F | 0.0 |
| O=C(/C=C\[C@H](O)c1ccncc1)C(F)F | 0.0 |

C7H9F3O5 (±0.7 kcal/mol):

| isomer | relative enthalpy (kcal/mol) |
| --- | --- |
| CC(=O)O[C@H](CCC(=O)O)OC(F)(F)F | 0.0 |
| O=C(CCCO)OC(=O)COC(F)(F)F | 25.0 |

C6H10N4O2S (±0.6 kcal/mol):

| isomer | relative enthalpy (kcal/mol) |
| --- | --- |
| NS(=O)(=O)[C@H]1CCCc2n[nH]nc21 | 0.0 |
| C[C@H](N)Sc1nc([N+](=O)[O-])cn1C | 52.1 |
| O=S(=O)(c1nnc[nH]1)[C@H]1CCCN1 | 18.6 |

C16H20N4O2 (±0.3 kcal/mol):

| isomer | relative enthalpy (kcal/mol) |
| --- | --- |
| CCO[C@H]1c2ccccc2NCC[C@@H]1NC(=O)n1cccn1 | 1.3 |
| CCO[C@H]1c2ccccc2NCC[C@H]1NC(=O)n1cccn1 | 0.0 |

C11H15N5OS (±0.8 kcal/mol):

| isomer | relative enthalpy (kcal/mol) |
| --- | --- |
| CC[C@](C)(Sc1nc2n[nH]nc2cc1N)C(C)=O | 0.0 |
| COc1ncc(S)c2c(NN)cnc(N(C)C)c12 | 23.9 |

C9H16BF2NO3 (±0.3 kcal/mol):

| isomer | relative enthalpy (kcal/mol) |
| --- | --- |
| OB(O)[C@]12COCN[C@@H]1CC[C@H](C(F)F)C2 | 3.1 |
| OB(O)[C@]12COCN[C@H]1CC[C@@H](C(F)F)C2 | 4.0 |
| OB(O)[C@]12COCN[C@H]1CC[C@H](C(F)F)C2 | 4.3 |
| OB(O)[C@]12COCN[C@@H]1CC[C@@H](C(F)F)C2 | 0.0 |

C16H20F3NOS (±0.3 kcal/mol):

| isomer | relative enthalpy (kcal/mol) |
| --- | --- |
| C#C[C@H](C)O[C@H]1CN(C(F)F)C[C@@]1(C#C)CS[C@@H]1C[C@H](F)C1 | 0.3 |
| C#C[C@H](C)O[C@@H]1CN(C(F)F)C[C@]1(C#C)CS[C@@H]1C[C@H](F)C1 | 0.0 |
| C#C[C@H](C)O[C@H]1CN(C(F)F)C[C@]1(C#C)CS[C@@H]1C[C@@H](F)C1 | 1.7 |
| C#C[C@H](C)O[C@H]1CN(C(F)F)C[C@@]1(C#C)CS[C@@H]1C[C@@H](F)C1 | 1.4 |